## Heats of reaction (computed, isolated molecules, 298.15 K, machine-learned potential, ±2 kJ/mol)

reaction: reaction enthalpy (kJ/mol); ΔG (kJ/mol)
CN(C)CC(=O)OCBr + ClCl = CN(CCl)CC(=O)OCBr + Cl: -133; -131
CC1OC1N + ClCl = CC1OC1(N)Cl + Cl: -126; -123
C1CN1 + ClCl = ClC1CN1 + Cl: -126; -124